Calculated positions (Å), displacements from the relaxed shape (Å), forces (meV/Å, ±9) and work on the way back, half of force times distance (meV), distorted molecules. Atoms in the order of the SMILES, hydrogens last

**O=[N+]([O-])/C=C/C=N/CCl**

O1: at (-1.194, 3.377, -0.105); moved by (-0.031, -0.016, 0.009); force (-540, 959, -2848); work (12)
N2: at (-0.937, 2.875, 0.928); moved by (-0.003, 0.001, -0.038); force (572, -897, 2990); work (58)
O3: at (-1.039, 3.426, 2.021); moved by (0.011, 0.008, -0.036); force (-24, 176, 419); work (7)
C4: at (-0.459, 1.502, 1.011); moved by (0.025, 0.011, 0.011); force (-423, 16, -895); work (10)
C5: at (-0.331, 0.815, -0.122); moved by (-0.027, 0.013, 0.002); force (1050, -1147, 915); work (21)
C6: at (0.167, -0.577, -0.089); moved by (0.024, 0.005, -0.002); force (-649, 720, 614); work (7)
N7: at (0.287, -1.202, -1.182); moved by (-0.010, 0.029, -0.009); force (284, -1538, -249); work (23)
C8: at (0.717, -2.613, -1.025); moved by (-0.018, -0.017, 0.004); force (743, 1508, 671); work (18)
Cl9: at (2.369, -2.756, -1.690); moved by (-0.004, 0.004, 0.013); force (-147, -51, 105); work (-1)
H10: at (-0.326, 1.144, 2.013); moved by (0.003, 0.009, 0.007); force (96, 48, 122); work (-1)
H11: at (-0.474, 1.238, -1.083); moved by (0.015, -0.020, 0.003); force (-305, 444, -589); work (8)
H12: at (0.353, -1.038, 0.898); moved by (0.018, -0.009, 0.004); force (12, 173, -302); work (1)
H13: at (0.754, -2.924, 0.031); moved by (-0.028, 0.008, 0.023); force (5, 71, -402); work (4)
H14: at (0.105, -3.257, -1.598); moved by (0.017, -0.014, 0.015); force (-674, -482, -551); work (6)

Sum of the work: 174 meV. Energy above the relaxed shape: 172 meV

**CC(C)CCCOO**

C1: at (0.868, 2.357, -0.846); moved by (0.000, 0.000, 0.000); force (15, 4, 15); work (0)
C2: at (0.193, 1.422, 0.150); moved by (0.000, 0.000, 0.000); force (112, -63, -62); work (0)
C3: at (1.111, 1.171, 1.341); moved by (0.000, 0.000, 0.000); force (21, 27, 2); work (0)
C4: at (-0.217, 0.123, -0.540); moved by (0.000, 0.000, 0.000); force (1836, -1058, -650); work (0)
C5: at (-1.043, -0.816, 0.327); moved by (0.000, 0.000, 0.000); force (78, -39, -57); work (0)
C6: at (-1.511, -2.051, -0.418); moved by (0.000, 0.000, 0.000); force (29, -10, 6); work (0)
O7: at (-0.449, -2.834, -0.945); moved by (0.000, 0.000, 0.000); force (-10, -18, 16); work (0)
O8: at (0.214, -3.440, 0.197); moved by (0.000, 0.000, 0.000); force (-18, 3, -9); work (0)
H9: at (0.220, 2.564, -1.697); moved by (0.000, 0.000, 0.000); force (-7, -2, -6); work (0)
H10: at (1.788, 1.907, -1.225); moved by (0.000, 0.000, 0.000); force (-16, -3, 4); work (0)
H11: at (1.129, 3.307, -0.379); moved by (0.000, 0.000, 0.000); force (2, 4, 1); work (0)
H12: at (-0.718, 1.909, 0.516); moved by (0.000, 0.000, 0.000); force (-12, -23, -12); work (0)
H13: at (2.015, 0.650, 1.016); moved by (0.000, 0.000, 0.000); force (-16, 5, -6); work (0)
H14: at (1.417, 2.112, 1.798); moved by (0.000, 0.000, 0.000); force (-8, -12, -3); work (0)
H15: at (0.632, 0.568, 2.110); moved by (0.000, 0.000, 0.000); force (-7, -9, 16); work (0)
H16: at (-0.790, 0.366, -1.440); moved by (0.000, 0.000, 0.000); force (84, -46, -31); work (0)
H17: at (0.773, -0.445, -0.921); moved by (0.089, -0.052, -0.034); force (-2087, 1209, 784); work (138)
H18: at (-0.484, -1.131, 1.207); moved by (0.000, 0.000, 0.000); force (5, -4, 15); work (0)
H19: at (-1.932, -0.293, 0.692); moved by (0.000, 0.000, 0.000); force (4, 19, -10); work (0)
H20: at (-2.073, -1.778, -1.312); moved by (0.000, 0.000, 0.000); force (-8, 4, -9); work (0)
H21: at (-2.137, -2.682, 0.214); moved by (0.000, 0.000, 0.000); force (-2, -1, -3); work (0)
H22: at (1.085, -3.034, 0.123); moved by (0.000, 0.000, 0.000); force (8, 10, -3); work (0)

Sum of the work: 138 meV. Energy above the relaxed shape: 153 meV